# Reaction enthalpies from bond strengths (computed, isolated molecules, 298.15 K, bond dissociation enthalpies in kJ/mol, ±3 kJ/mol)

COc1ccc(CC(=O)CC(O)C2CO2)cc1 + ClCl (chlorine) -> COc1ccc(CC(=O)CC(O)Cl)cc1 + ClC1CO1 (chlorooxirane); broken C-C in COc1ccc(CC(=O)CC(O)C2CO2)cc1 388.1, Cl-Cl in ClCl (chlorine) 242.0; formed C-Cl in COc1ccc(CC(=O)CC(O)Cl)cc1 350.2, C-Cl in ClC1CO1 (chlorooxirane) 373.3; ΔH 630.1 - 723.5 = -93.4 kJ/mol